Computed bond lengths and angles (isolated molecules, atoms numbered as in the SMILES, hydrogens last)

Cc1c(COc2cc(Cl)cnn2)cnnc1S(N)(=O)=O:

bond: length (Å)
- C1-C2: 1.498
- C2:C3: 1.384
- C3-C4: 1.503
- C4-O5: 1.435
- O5-C6: 1.345
- C6:C7: 1.404
- C7:C8: 1.365
- C8-Cl9: 1.717
- C8:C10: 1.405
- C10:N11: 1.318
- N11:N12: 1.341
- C3:C13: 1.400
- C13:N14: 1.324
- N14:N15: 1.336
- N15:C16: 1.320
- C16-S17: 1.790
- S17-N18: 1.619
- S17=O19: 1.426
- S17=O20: 1.426
- C16:C2: 1.409
- N12:C6: 1.317

angle: value (degrees)
- C1-C2-C3: 124.0
- C1-C2-C16: 122.0
- C3-C2-C16: 114.0
- C2-C3-C4: 122.5
- C2-C3-C13: 117.9
- C4-C3-C13: 119.7
- C3-C4-O5: 112.1
- C4-O5-C6: 116.5
- O5-C6-C7: 116.3
- O5-C6-N12: 119.2
- C7-C6-N12: 124.6
- C6-C7-C8: 115.3
- C7-C8-Cl9: 121.6
- C7-C8-C10: 118.7

Cc1c(CS(C)(=O)=O)nsc1/C=N/O:

bond: length (Å)
- C1-C2: 1.496
- C2:C3: 1.426
- C3-C4: 1.492
- C4-S5: 1.790
- S5-C6: 1.763
- S5=O7: 1.436
- S5=O8: 1.433
- C3:N9: 1.320
- N9:S10: 1.643
- S10:C11: 1.714
- C11-C12: 1.450
- C12=N13: 1.279
- N13-O14: 1.390
- C11:C2: 1.377

angle: value (degrees)
- C1-C2-C3: 124.0
- C1-C2-C11: 126.9
- C3-C2-C11: 109.1
- C2-C3-C4: 124.9
- C2-C3-N9: 116.7
- C4-C3-N9: 118.4
- C3-C4-S5: 112.8
- C4-S5-C6: 103.9
- C4-S5-O7: 107.9
- C4-S5-O8: 107.0
- C6-S5-O7: 108.2
- C6-S5-O8: 108.7
- O7-S5-O8: 120.0
- C3-N9-S10: 109.8

Cc1c(CS(C)(=O)=O)nsc1/C=N\O:

bond: length (Å)
- C1-C2: 1.497
- C2:C3: 1.420
- C3-C4: 1.492
- C4-S5: 1.790
- S5-C6: 1.763
- S5=O7: 1.433
- S5=O8: 1.436
- C3:N9: 1.322
- N9:S10: 1.635
- S10:C11: 1.718
- C11-C12: 1.450
- C12=N13: 1.283
- N13-O14: 1.394
- C11:C2: 1.384

angle: value (degrees)
- C1-C2-C3: 123.6
- C1-C2-C11: 126.9
- C3-C2-C11: 109.5
- C2-C3-C4: 124.9
- C2-C3-N9: 116.5
- C4-C3-N9: 118.6
- C3-C4-S5: 112.8
- C4-S5-C6: 103.8
- C4-S5-O7: 107.1
- C4-S5-O8: 107.9
- C6-S5-O7: 108.6
- C6-S5-O8: 108.3
- O7-S5-O8: 119.9
- C3-N9-S10: 110.1

Cc1c(Cc2csnn2)nc(N)nc1NN:

bond: length (Å)
- C1-C2: 1.500
- C2:C3: 1.381
- C3-C4: 1.509
- C4-C5: 1.499
- C5:C6: 1.372
- C6:S7: 1.682
- S7:N8: 1.679
- N8:N9: 1.289
- C3:N10: 1.348
- N10:C11: 1.328
- C11-N12: 1.369
- C11:N13: 1.340
- N13:C14: 1.328
- C14-N15: 1.367
- N15-N16: 1.407
- C14:C2: 1.415
- N9:C5: 1.367

angle: value (degrees)
- C1-C2-C3: 125.0
- C1-C2-C14: 120.3
- C3-C2-C14: 114.7
- C2-C3-C4: 122.4
- C2-C3-N10: 123.3
- C4-C3-N10: 114.2
- C3-C4-C5: 110.7
- C4-C5-C6: 126.8
- C4-C5-N9: 119.9
- C6-C5-N9: 113.3
- C5-C6-S7: 108.0
- C6-S7-N8: 93.2
- S7-N8-N9: 111.1
- N8-N9-C5: 114.4